# Computed bond strengths (gas phase, 298.15 K, machine-learned potential, ±2 kJ/mol)

## C=CCOC(=O)NCSC

bond  radicals formed                           bond dissociation enthalpy (kJ/mol)
C-S   [CH2]NC(=O)OCC=C + C[S]                   284.1
C-O   [CH2]C=C (allyl radical) + CSCNC([O])=O   310.6
C-S   C=CCOC(=O)NC[S] + [CH3] (methyl radical)  314.1
C-H   C=C[CH]OC(=O)NCSC + [H] (hydrogen atom)   346.3
C-N   C=CCOC([NH])=O + [CH2]SC                  374.5
C-H   C=CCOC(=O)N[CH]SC + [H] (hydrogen atom)   384.6
C-H   [CH2]SCNC(=O)OCC=C + [H] (hydrogen atom)  395.1
C-C   [CH]=C (vinyl radical) + [CH2]OC(=O)NCSC  415.3
C-O   C=CC[O] + CSCN[C]=O                       416.1
C-N   C=CCO[C]=O + CSC[NH]                      425.4
N-H   C=CCOC(=O)[N]CSC + [H] (hydrogen atom)    453.0
C-H   C=[C]COC(=O)NCSC + [H] (hydrogen atom)    459.3
C-H   [CH]=CCOC(=O)NCSC + [H] (hydrogen atom)   467.3

## C=CCOC(=O)NC[N+](=O)[O-]

bond  radicals formed                                     bond dissociation enthalpy (kJ/mol)
C-N   [CH2]NC(=O)OCC=C + O=[N+][O-]                       235.9
C-O   [CH2]C=C (allyl radical) + [O]C(=O)NC[N+](=O)[O-]   322.0
C-H   C=C[CH]OC(=O)NC[N+](=O)[O-] + [H] (hydrogen atom)   351.3
C-H   C=CCOC(=O)N[CH][N+](=O)[O-] + [H] (hydrogen atom)   370.8
C-N   C=CCOC([NH])=O + [CH2][N+](=O)[O-]                  409.2
C-C   [CH]=C (vinyl radical) + [CH2]OC(=O)NC[N+](=O)[O-]  419.5
C-N   C=CCO[C]=O + [NH]C[N+](=O)[O-]                      424.5
C-O   C=CC[O] + O=[C]NC[N+](=O)[O-]                       429.5
C-H   C=[C]COC(=O)NC[N+](=O)[O-] + [H] (hydrogen atom)    460.8
N-H   C=CCOC(=O)[N]C[N+](=O)[O-] + [H] (hydrogen atom)    468.0
C-H   [CH]=CCOC(=O)NC[N+](=O)[O-] + [H] (hydrogen atom)   468.3